Length of the C-C bond by substituent, calculated (isolated molecules):

substituent: molecule, length of the C-C bond (Å)
- ethyl: CCC=C=CCC, 1.507
- chloro: CCC=C=CCl, 1.505
- 4-pyridyl: CCC=C=Cc1ccncc1, 1.505
- methyl: CC=C=CCC, 1.507
- trimethylsilyl: CCC=C=C[Si](C)(C)C, 1.507